**Calculated electron affinities of radicals (isolated molecules, 298.15 K, machine-learned potential, ±0.5 kcal/mol)**

{"radical": "CC(C)(C)C[N]C(=O)C(N)Cl", "anion": "CC(C)(C)C[N-]C(=O)C(N)Cl", "electron_affinity_kcal_per_mol": 73.7}
{"radical": "CC(C)(C)CNC(=O)[C](N)Cl", "anion": "CC(C)(C)CNC(=O)[C-](N)Cl", "electron_affinity_kcal_per_mol": 29.0}